Distorted molecules, computed positions (Å), displacements from the relaxed shape (Å), forces (eV/Å, ±0.009) and work on the way back, half of force times distance (eV). Atoms in the order of the SMILES, hydrogens last

CS/C=C/C(=O)CSC

atom x y z dx dy dz Fx Fy Fz work
C1 -0.712 1.239 -3.895 -0.009 -0.005 0.009 4.648 -1.837 -2.835 0.029
S2 0.274 -0.113 -3.036 -0.013 -0.061 0.101 0.985 0.831 -4.034 0.235
C3 -0.236 0.035 -1.505 0.089 0.024 0.016 -3.307 1.101 2.578 0.113
C4 0.156 -0.797 -0.519 0.068 -0.015 0.001 -4.623 4.102 1.959 0.187
C5 -0.559 -0.643 0.821 -0.026 0.006 0.011 0.313 0.578 0.328 0.001
O6 -1.414 0.220 1.135 -0.040 0.026 0.066 2.134 -2.297 -0.947 0.104
C7 0.048 -1.703 1.852 0.083 -0.115 -0.032 -4.448 13.709 7.628 1.095
S8 1.637 -1.162 2.404 0.028 -0.101 -0.019 0.297 1.714 0.552 0.088
C9 1.184 0.587 3.097 0.001 0.039 -0.017 1.290 -2.069 1.229 0.050
H10 -1.638 0.950 -3.771 0.124 -0.068 0.044 -4.831 -1.079 0.630 0.249
H11 -0.495 2.163 -3.521 -0.016 -0.048 -0.056 0.582 2.255 1.164 0.091
H12 -0.492 1.249 -5.026 -0.063 -0.007 -0.070 -0.060 -0.289 1.844 0.062
H13 -1.171 0.761 -1.339 -0.072 0.020 -0.024 2.264 -1.569 0.078 0.098
H14 0.888 -1.460 -0.564 0.025 0.063 0.097 3.107 -2.803 -0.430 0.070
H15 -0.782 -1.546 2.816 -0.053 0.041 0.095 2.288 -1.171 -2.616 0.209
H16 0.058 -2.483 1.431 -0.031 0.116 -0.067 0.288 -11.357 -5.264 0.487
H17 2.153 1.001 3.468 0.040 0.012 0.007 -0.808 -0.487 -0.238 0.020
H18 0.802 1.222 2.350 0.066 0.029 -0.011 -0.591 0.492 -0.932 0.007
H19 0.477 0.435 3.942 -0.023 0.000 -0.010 0.472 0.174 -0.693 0.002

Sum of the work: 3.197 eV. Energy above the relaxed shape: 3.116 eV

C=C[C@H](C[C@H](C=C)C(C)=O)P(C)C

atom x y z dx dy dz Fx Fy Fz work
C1 -1.051 -2.524 0.819 0.000 0.000 0.000 -2.043 2.175 -1.254 0.000
C2 -1.476 -1.404 0.090 -0.124 0.037 -0.010 9.665 -4.046 1.457 0.681
C3 -0.354 -0.611 -0.642 0.000 0.000 0.000 -1.599 0.080 0.141 0.000
C4 -0.446 0.870 -0.253 0.000 0.000 0.000 0.160 0.042 -0.089 0.000
C5 -0.269 1.101 1.241 0.000 0.000 0.000 0.006 0.011 0.006 0.000
C6 -0.422 2.542 1.664 0.000 0.000 0.000 0.008 -0.054 0.031 0.000
C7 -0.530 3.584 0.843 0.000 0.000 0.000 -0.005 0.062 -0.015 0.000
C8 1.105 0.628 1.722 0.000 0.000 0.000 -0.007 0.017 -0.001 0.000
C9 1.197 0.205 3.163 0.000 0.000 0.000 0.044 -0.029 -0.005 0.000
O10 2.060 0.596 0.979 0.000 0.000 0.000 -0.008 -0.010 0.006 0.000
P11 -0.648 -0.802 -2.472 0.000 0.000 0.000 0.042 0.054 0.049 0.000
C12 0.839 0.074 -3.108 0.000 0.000 0.000 0.000 -0.014 -0.027 0.000
C13 -0.055 -2.527 -2.676 0.000 0.000 0.000 -0.005 -0.001 -0.015 0.000
H14 -1.815 -3.100 1.322 0.000 0.000 0.000 0.074 -0.197 0.136 0.000
H15 -0.027 -2.865 0.912 0.000 0.000 0.000 -0.046 0.298 -0.203 0.000
H16 -2.390 -1.130 0.021 0.000 0.000 0.000 -6.018 1.772 -0.436 0.000
H17 0.653 -0.978 -0.429 0.000 0.000 0.000 -0.250 -0.228 0.232 0.000
H18 0.323 1.428 -0.787 0.000 0.000 0.000 -0.005 0.037 0.018 0.000
H19 -1.417 1.267 -0.557 0.000 0.000 0.000 -0.003 0.012 -0.012 0.000
H20 -1.011 0.517 1.794 0.000 0.000 0.000 0.006 0.004 -0.005 0.000
H21 -0.429 2.721 2.734 0.000 0.000 0.000 -0.002 0.002 -0.003 0.000
H22 -0.529 3.473 -0.232 0.000 0.000 0.000 0.000 0.001 -0.001 0.000
H23 -0.628 4.585 1.236 0.000 0.000 0.000 -0.003 -0.020 -0.007 0.000
H24 0.616 -0.709 3.294 0.000 0.000 0.000 -0.003 0.001 -0.002 0.000
H25 2.233 0.024 3.438 0.000 0.000 0.000 -0.017 0.013 -0.008 0.000
H26 0.761 0.960 3.817 0.000 0.000 0.000 -0.015 0.014 0.010 0.000
H27 0.697 1.152 -3.065 0.000 0.000 0.000 0.001 0.003 0.003 0.000
H28 1.737 -0.191 -2.546 0.000 0.000 0.000 -0.007 0.000 -0.005 0.000
H29 0.979 -0.201 -4.153 0.000 0.000 0.000 0.015 0.003 -0.009 0.000
H30 -0.736 -3.213 -2.176 0.000 0.000 0.000 -0.007 0.003 0.001 0.000
H31 -0.039 -2.775 -3.737 0.000 0.000 0.000 0.007 -0.004 0.005 0.000
H32 0.947 -2.660 -2.265 0.000 0.000 0.000 0.013 -0.001 0.001 0.000

Sum of the work: 0.681 eV. Energy above the relaxed shape: 0.634 eV